# Calculated bond strengths (isolated molecules, 298.15 K, from a machine-learned potential, ±0.5 kcal/mol)

## C#Cc1cc(CC)[nH]n1

bond	radicals formed	bond dissociation enthalpy (kcal/mol)
C-C	[C]#C + CCc1c[c]n[nH]1	143.4
C-C	C#Cc1c[c][nH]n1 + [CH2]C	110.2
C-C	C#Cc1cc([CH2])[nH]n1 + [CH3]	77.6
C-H	[C]#Cc1cc(CC)[nH]n1 + [H]	130.4
C-H	C#Cc1[c]c(CC)[nH]n1 + [H]	121.2
C-H	C#Cc1cc([CH]C)[nH]n1 + [H]	87.4
C-H	C#Cc1cc(C[CH2])[nH]n1 + [H]	101.3
N-H	C#CC1=N[N]C(CC)=C1 + [H]	101.3

## C=C=CC1CO1

bond	radicals formed	bond dissociation enthalpy (kcal/mol)
C-C	[CH]=C=C + [CH]1CO1	86.2
C-H	[CH]=C=CC1CO1 + [H]	89.3
C-H	C=C=[C]C1CO1 + [H]	90.6
C-H	C=C=C[C]1CO1 + [H]	97.6
C-H	C=C=CC1[CH]O1 + [H]	103.3

## C=CN1CCN(S(C)(=O)=O)CC1

bond	radicals formed	bond dissociation enthalpy (kcal/mol)
C-N	[CH]=C + CS(=O)(=O)N1CC[N]CC1	97.6
N-S	C=CN1CC[N]CC1 + C[S](=O)=O	72.6
C-S	C=CN1CCN([S](=O)=O)CC1 + [CH3]	73.9
C-H	[CH]=CN1CCN(S(C)(=O)=O)CC1 + [H]	112.4
C-H	C=[C]N1CCN(S(C)(=O)=O)CC1 + [H]	107.6
C-H	C=CN1[CH]CN(S(C)(=O)=O)CC1 + [H]	93.1
C-H	C=CN1C[CH]N(S(C)(=O)=O)CC1 + [H]	95.8
C-H	[CH2]S(=O)(=O)N1CCN(C=C)CC1 + [H]	103.6

## COC(=O)n1nc(OC(F)(F)F)nc1C(=O)OCCS(C)(=O)=O

bond	radicals formed	bond dissociation enthalpy (kcal/mol)
C-O	[CH3] + CS(=O)(=O)CCOC(=O)c1nc(OC(F)(F)F)nn1C([O])=O	92.4
C-O	C[O] + CS(=O)(=O)CCOC(=O)c1nc(OC(F)(F)F)nn1[C]=O	104.1
C-N	CO[C]=O + CS(=O)(=O)CCOC(=O)C1=NC(OC(F)(F)F)=N[N]1	92.1
C-O	COC(=O)n1n[c]nc1C(=O)OCCS(C)(=O)=O + [O]C(F)(F)F	115.3
C-O	COC(=O)n1nc([O])nc1C(=O)OCCS(C)(=O)=O + F[C](F)F	81.7
C-F	COC(=O)n1nc(O[C](F)F)nc1C(=O)OCCS(C)(=O)=O + [F]	128.0
C-C	COC(=O)n1[c]nc(OC(F)(F)F)n1 + CS(=O)(=O)CCO[C]=O	108.3
C-O	COC(=O)n1nc(OC(F)(F)F)nc1[C]=O + CS(=O)(=O)CC[O]	100.7
C-O	COC(=O)n1nc(OC(F)(F)F)nc1C([O])=O + [CH2]CS(C)(=O)=O	92.8
C-C	[CH2]OC(=O)c1nc(OC(F)(F)F)nn1C(=O)OC + [CH2]S(C)(=O)=O	94.4
C-S	[CH2]COC(=O)c1nc(OC(F)(F)F)nn1C(=O)OC + C[S](=O)=O	73.1
C-S	COC(=O)n1nc(OC(F)(F)F)nc1C(=O)OCC[S](=O)=O + [CH3]	71.9
C-H	[CH2]OC(=O)n1nc(OC(F)(F)F)nc1C(=O)OCCS(C)(=O)=O + [H]	102.0
C-H	COC(=O)n1nc(OC(F)(F)F)nc1C(=O)O[CH]CS(C)(=O)=O + [H]	98.9
C-H	COC(=O)n1nc(OC(F)(F)F)nc1C(=O)OC[CH]S(C)(=O)=O + [H]	102.5
C-H	[CH2]S(=O)(=O)CCOC(=O)c1nc(OC(F)(F)F)nn1C(=O)OC + [H]	104.7